Calculated reaction energies (isolated molecules, 298.15 K, ±0.7 kcal/mol)

{"reaction": "COC(=O)OCSC + water (O) ⇌ COC(=O)O + CSCO", "delta_h_kcal_per_mol": 1.0}
{"reaction": "COC(=O)OCSC + chlorine (ClCl) ⇌ COC(=O)OCSCCl + hydrogen chloride (Cl)", "delta_h_kcal_per_mol": -26.5}
{"reaction": "CC(C)(C)N(CC#N)C(=O)O + water (O) ⇌ CC(C)(C)N(CC(N)=O)C(=O)O", "delta_h_kcal_per_mol": -21.6}
{"reaction": "CC(C)(C)N(CC#N)C(=O)O + water (O) ⇌ CC(C)(C)NCC#N + O=C(O)O", "delta_h_kcal_per_mol": 3.9}
{"reaction": "Cc1cc(-c2ccc(C#N)cc2)n[nH]1 + chlorine (ClCl) ⇌ Cc1cc(-c2ccc(C#N)cc2Cl)n[nH]1 + hydrogen chloride (Cl)", "delta_h_kcal_per_mol": -26.2}
{"reaction": "Cc1cc(-c2ccc(C#N)cc2)n[nH]1 + nitric acid (O[N+](=O)[O-]) ⇌ Cc1[nH]nc(-c2ccc(C#N)cc2)c1[N+](=O)[O-] + water (O)", "delta_h_kcal_per_mol": -25.5}
{"reaction": "CC(=O)Nc1ccnc(N)n1 + chlorine (ClCl) ⇌ Nc1nccc(NC(=O)CCl)n1 + hydrogen chloride (Cl)", "delta_h_kcal_per_mol": -26.1}
{"reaction": "CC(=O)Nc1ccnc(N)n1 + chlorine (ClCl) ⇌ CC(=O)Nc1nc(N)ncc1Cl + hydrogen chloride (Cl)", "delta_h_kcal_per_mol": -24.8}